Enthalpies of isomers (computed, isolated molecules, 298.15 K)

C7H11FO (±0.8 kJ/mol):

{"isomer": "O=C[C@H]1CCC[C@H](F)C1", "enthalpy_above_the_lowest_of_these_kj_per_mol": 0}
{"isomer": "O=C[C@H]1CCC[C@@H](F)C1", "enthalpy_above_the_lowest_of_these_kj_per_mol": 3}

C3H8BNO3 (±1.5 kJ/mol):

{"isomer": "CN(C=O)CB(O)O", "enthalpy_above_the_lowest_of_these_kj_per_mol": 68}
{"isomer": "OC[C@H]1C[N@@]1B(O)O", "enthalpy_above_the_lowest_of_these_kj_per_mol": 137}
{"isomer": "NCCC(=O)B(O)O", "enthalpy_above_the_lowest_of_these_kj_per_mol": 109}
{"isomer": "CC(=O)NCB(O)O", "enthalpy_above_the_lowest_of_these_kj_per_mol": 23}
{"isomer": "NC(=O)CCB(O)O", "enthalpy_above_the_lowest_of_these_kj_per_mol": 0}
{"isomer": "CC(=N)OCB(O)O", "enthalpy_above_the_lowest_of_these_kj_per_mol": 97}
{"isomer": "CO/C=N/CB(O)O", "enthalpy_above_the_lowest_of_these_kj_per_mol": 146}
{"isomer": "CNC(=O)CB(O)O", "enthalpy_above_the_lowest_of_these_kj_per_mol": 13}

C7H14N2O2 (±0.9 kJ/mol):

{"isomer": "CO[C@H]1CCN[C@@H](C(N)=O)C1", "enthalpy_above_the_lowest_of_these_kj_per_mol": 0}
{"isomer": "CO[C@H]1CCN[C@H](C(N)=O)C1", "enthalpy_above_the_lowest_of_these_kj_per_mol": 0}

C12H18SSi (±1 kJ/mol):

{"isomer": "CSc1cccc(/C=C/[Si](C)(C)C)c1", "enthalpy_above_the_lowest_of_these_kj_per_mol": 0}
{"isomer": "CSc1cccc(/C=C\\[Si](C)(C)C)c1", "enthalpy_above_the_lowest_of_these_kj_per_mol": 10}

C12H13NO2 (±1 kJ/mol):

{"isomer": "Nc1ccc(/C=C\\[C@H]2C[C@@H]2C(=O)O)cc1", "enthalpy_above_the_lowest_of_these_kj_per_mol": 6}
{"isomer": "Nc1ccc(/C=C/[C@H]2C[C@H]2C(=O)O)cc1", "enthalpy_above_the_lowest_of_these_kj_per_mol": 3}
{"isomer": "Nc1ccc(/C=C/[C@H]2C[C@@H]2C(=O)O)cc1", "enthalpy_above_the_lowest_of_these_kj_per_mol": 0}
{"isomer": "Nc1ccc(/C=C\\[C@H]2C[C@H]2C(=O)O)cc1", "enthalpy_above_the_lowest_of_these_kj_per_mol": 11}

C6H11NO3 (±1.9 kJ/mol):

{"isomer": "CO[C@H]1CC(=O)N(OC)C1", "enthalpy_above_the_lowest_of_these_kj_per_mol": 189}
{"isomer": "CO[C@H]1CC(=O)N(CO)C1", "enthalpy_above_the_lowest_of_these_kj_per_mol": 0}
{"isomer": "CON1C[C@H](CO)CC1=O", "enthalpy_above_the_lowest_of_these_kj_per_mol": 150}

C8H12O2 (±0.8 kJ/mol):

{"isomer": "OCC1=CCC[C@H]1[C@H]1CO1", "enthalpy_above_the_lowest_of_these_kj_per_mol": 2}
{"isomer": "OCC1=CCC[C@H]1[C@@H]1CO1", "enthalpy_above_the_lowest_of_these_kj_per_mol": 0}

C11H15N4O4P (±1.3 kJ/mol):

{"isomer": "C[P@](/C=C(\\NN)c1nccc(/C=N/O)c1O)CC(=O)O", "enthalpy_above_the_lowest_of_these_kj_per_mol": 14}
{"isomer": "C[P@](/C=C(\\NN)c1nccc(/C=N\\O)c1O)CC(=O)O", "enthalpy_above_the_lowest_of_these_kj_per_mol": 12}
{"isomer": "C[P@](/C=C(/NN)c1nccc(/C=N/O)c1O)CC(=O)O", "enthalpy_above_the_lowest_of_these_kj_per_mol": 0}
{"isomer": "C[P@](/C=C(/NN)c1nccc(/C=N\\O)c1O)CC(=O)O", "enthalpy_above_the_lowest_of_these_kj_per_mol": 14}